Geometry, calculated (gas phase, Å, at the energy minimum)

**C#CCC[SiH2]c1ccc(N)cc1, C10H13NSi**

25
C#CCC[SiH2]c1ccc(N)cc1 C10H13NSi
H 0.772 -1.590 1.290
C 1.860 -1.645 1.215
H 2.544 0.663 -1.277
H 2.257 2.337 0.430
H 2.757 -3.254 -2.028
H 3.547 -0.291 1.314
C 2.456 -0.233 1.333
H -2.820 2.491 0.770
H 0.041 -0.881 -1.423
C -0.810 1.829 0.408
C 2.498 -2.804 -1.102
H 2.203 -2.272 2.039
C 0.036 0.892 -0.198
H -4.666 1.468 -0.393
H -2.394 -1.030 -1.628
H -0.385 2.645 0.980
H 2.178 0.180 2.306
C -2.779 0.722 -0.446
C -0.573 -0.134 -0.934
Si 1.880 0.970 0.007
N -4.165 0.606 -0.523
C -2.191 1.752 0.291
C -1.951 -0.224 -1.057
C 2.204 -2.298 -0.047
H -4.498 0.100 -1.326

Rotational constants (GHz): 1.469, 0.461, 0.391

**C#CC[SiH2]C, C4H8Si**

13
C#CC[SiH2]C C4H8Si
H -2.054 0.666 0.788
C 1.655 0.375 0.401
C 0.854 0.758 -0.752
Si -0.641 -0.377 -0.944
H 2.841 -0.285 2.217
H -0.157 -1.746 -1.218
H 1.457 0.718 -1.661
C 2.275 0.014 1.371
H -1.095 -0.657 1.456
C -1.683 -0.340 0.595
H 0.507 1.787 -0.641
H -2.542 -1.004 0.502
H -1.416 0.092 -2.114

Rotational constants (GHz): 6.730, 2.416, 1.975

**C#CC[SiH2]C#C, C5H6Si**

12
C#CC[SiH2]C#C C5H6Si
H 1.681 0.765 0.755
C 1.359 -1.752 -0.157
H -2.211 3.441 0.963
C -1.323 1.586 0.010
H 2.222 -3.611 -1.145
H 0.056 -0.600 1.902
Si 0.633 -0.255 0.594
H -1.461 -0.392 -0.690
H -0.276 0.600 -1.526
C -1.787 2.572 0.527
C -0.712 0.388 -0.548
C 1.818 -2.742 -0.685

Rotational constants (GHz): 13.443, 1.212, 1.134